Calculated enthalpies of homolysis (isolated molecules, 298.15 K, machine-learned potential, ±0.5 kcal/mol):

CCc1cccc(C(=O)OCC(C)=O)c1:

bond  radicals formed                                        enthalpy of homolysis (kcal/mol)
C-C   methyl radical ([CH3]) + [CH2]c1cccc(C(=O)OCC(C)=O)c1  78.1
C-C   ethyl radical ([CH2]C) + CC(=O)COC(=O)c1c[c]ccc1       102.7
C-C   CCc1c[c]ccc1 + CC(=O)CO[C]=O                           109.2
C-O   CCc1cccc([C]=O)c1 + CC(=O)C[O]                         99.2
C-O   CCc1cccc(C([O])=O)c1 + [CH2]C(C)=O                     81.7
C-C   [CH2]OC(=O)c1cccc(CC)c1 + acetyl radical (C[C]=O)      81.3
C-C   CCc1cccc(C(=O)OC[C]=O)c1 + methyl radical ([CH3])      85.4
C-H   [CH2]Cc1cccc(C(=O)OCC(C)=O)c1 + hydrogen atom ([H])    101.9
C-H   C[CH]c1cccc(C(=O)OCC(C)=O)c1 + hydrogen atom ([H])     87.7
C-H   CCc1[c]ccc(C(=O)OCC(C)=O)c1 + hydrogen atom ([H])      112.7
C-H   CCc1c[c]cc(C(=O)OCC(C)=O)c1 + hydrogen atom ([H])      112.9
C-H   CCc1cc[c]c(C(=O)OCC(C)=O)c1 + hydrogen atom ([H])      113.9
C-H   CCc1cccc(C(=O)O[CH]C(C)=O)c1 + hydrogen atom ([H])     89.8
C-H   [CH2]C(=O)COC(=O)c1cccc(CC)c1 + hydrogen atom ([H])    96.9
C-H   CCc1[c]c(C(=O)OCC(C)=O)ccc1 + hydrogen atom ([H])      113.7

CC#CC#CCC(=O)O:

bond  radicals formed                           enthalpy of homolysis (kcal/mol)
C-C   methyl radical ([CH3]) + [C]#CC#CCC(=O)O  124.9
C-C   [C]#CC + [C]#CCC(=O)O                     163.2
C-C   [C]#CC#CC + [CH2]C(=O)O                   116.1
C-C   [CH2]C#CC#CC + O=[C]O                     75.7
C-O   CC#CC#CC[C]=O + hydroxyl radical ([OH])   108.8
C-H   [CH2]C#CC#CCC(=O)O + hydrogen atom ([H])  88.6
C-H   CC#CC#C[CH]C(=O)O + hydrogen atom ([H])   82.1
O-H   CC#CC#CCC([O])=O + hydrogen atom ([H])    109.5